Calculated isomers (gas phase, 298.15 K)

C6H11NO3 (±0.2 kcal/mol)

isomer: relative enthalpy (kcal/mol)
- C[C@@H]1C[C@H](C[N+](=O)[O-])CO1: 0.0
- C[C@@H]1C[C@@H](C[N+](=O)[O-])CO1: 0.4

C12H15ClN6O (±0.3 kcal/mol)

- NC[C@@H](C/C=C/c1nccnn1)Cc1nonc1CCl: 0.4
- NC[C@@H](C/C=C\c1nccnn1)Cc1nonc1CCl: 0.0

C11H12NOP (±0.6 kcal/mol)

- CP(C)C(=O)Cc1ccc(C#N)cc1: 12.3
- CP(C)c1cccnc1-c1ccco1: 22.3
- CC(=O)C[P@@H]Cc1ccc(C#N)cc1: 10.9
- CP(C)c1cc2ccc(O)cc2cn1: 0.0
- CP(C)[C@@H]1O[C@H]1c1ccc(C#N)cc1: 35.0
- CP(C)c1cc(-c2ccccc2)no1: 33.3

C12H19N3O (±0.3 kcal/mol)

- C[C@@H]1CCCCOC[C@H]1Nc1cncnc1: 0.0
- C[C@@H]1CCCCOC[C@@H]1Nc1cncnc1: 1.6

C8H15NO2 (±0.2 kcal/mol)

- O[C@@H]1CO[C@H]2CNCC[C@@H]2C1: 6.3
- O[C@@H]1CO[C@@H]2CNCC[C@H]2C1: 0.0
- O[C@@H]1CO[C@@H]2CNCC[C@@H]2C1: 7.4
- O[C@@H]1CO[C@H]2CNCC[C@H]2C1: 4.4

C15H21N5OS (±0.3 kcal/mol)

- CC(=O)N[C@@H]1S[C@@H](/C=N/c2cccnn2)C[C@@]2(N(C)C)C[C@@H]12: 0.0
- CC(=O)N[C@@H]1S[C@@H](/C=N\c2cccnn2)C[C@@]2(N(C)C)C[C@@H]12: 2.8

C3H5F2N (±0.16 kcal/mol)

- F/C=N\CCF: 0.0
- F/C=N/CCF: 0.2

C8H9BrN2O (±0.5 kcal/mol)

- NCNC(=O)c1cccc(Br)c1: 5.9
- Nc1cccc(NC(=O)CBr)c1: 1.7
- NC(=O)CNc1cccc(Br)c1: 4.1
- NCC(=O)Nc1cccc(Br)c1: 5.6
- Nc1cccc(C(=O)NCBr)c1: 1.5
- O=CN(CBr)Cc1ccncc1: 17.6
- N[C@@H](Br)NC(=O)c1ccccc1: 2.4
- NC(=O)c1cccc(NCBr)c1: 0.0